Computed enthalpies of homolysis of NC(=O)CC(=O)Nc1cccc(S)c1 (isolated molecules, 298.15 K, ±0.03 eV)

bond  radicals formed                                   enthalpy of homolysis (eV)
C-N   amino radical, [NH2] + O=[C]CC(=O)Nc1cccc(S)c1    4.427
C-C   N[C]=O + [CH2]C(=O)Nc1cccc(S)c1                   3.732
C-C   [CH2]C(N)=O + O=[C]Nc1cccc(S)c1                   3.776
C-N   NC(=O)C[C]=O + [NH]c1cccc(S)c1                    3.788
C-N   [NH]C(=O)CC(N)=O + Sc1c[c]ccc1                    4.910
C-S   NC(=O)CC(=O)Nc1c[c]ccc1 + sulfanyl radical, [SH]  3.816
N-H   [NH]C(=O)CC(=O)Nc1cccc(S)c1 + hydrogen atom, [H]  4.971
C-H   NC(=O)[CH]C(=O)Nc1cccc(S)c1 + hydrogen atom, [H]  4.005
N-H   NC(=O)CC(=O)[N]c1cccc(S)c1 + hydrogen atom, [H]   4.300
C-H   NC(=O)CC(=O)Nc1[c]ccc(S)c1 + hydrogen atom, [H]   4.957
C-H   NC(=O)CC(=O)Nc1c[c]cc(S)c1 + hydrogen atom, [H]   4.893
C-H   NC(=O)CC(=O)Nc1cc[c]c(S)c1 + hydrogen atom, [H]   4.937
S-H   NC(=O)CC(=O)Nc1cccc([S])c1 + hydrogen atom, [H]   3.502
C-H   NC(=O)CC(=O)Nc1[c]c(S)ccc1 + hydrogen atom, [H]   4.905